# Computed effects of one substituent (isolated molecules, 298.15 K, ±0.6 kcal/mol)

## Bond dissociation enthalpy

| substituent | molecule | product | bond dissociation enthalpy (kcal/mol) |
| --- | --- | --- | --- |
| carboxy | O=C(O)CCCCc1ccccc1 | [CH2]CC(=O)O + [CH2]Cc1ccccc1 | 90.0 |
| carbamoyl | NC(=O)CCCCc1ccccc1 | [CH2]CC(N)=O + [CH2]Cc1ccccc1 | 90.2 |
| trifluoromethyl | FC(F)(F)CCCCc1ccccc1 | [CH2]CC(F)(F)F + [CH2]Cc1ccccc1 | 90.8 |
| acetoxy | CC(=O)OCCCCc1ccccc1 | [CH2]COC(C)=O + [CH2]Cc1ccccc1 | 91.0 |
| bromo | BrCCCCc1ccccc1 | [CH2]CBr + [CH2]Cc1ccccc1 | 88.0 |
| ethynyl | C#CCCCCc1ccccc1 | C#CC[CH2] + [CH2]Cc1ccccc1 | 90.8 |
| acetyl | CC(=O)CCCCc1ccccc1 | [CH2]CC(C)=O + [CH2]Cc1ccccc1 | 90.2 |
| nitro | O=[N+]([O-])CCCCc1ccccc1 | [CH2]C[N+](=O)[O-] + [CH2]Cc1ccccc1 | 91.8 |
| methoxy | COCCCCc1ccccc1 | [CH2]COC + [CH2]Cc1ccccc1 | 90.4 |
| benzyl | c1ccc(CCCCCc2ccccc2)cc1 | [CH2]Cc1ccccc1 + [CH2]CCc1ccccc1 | 89.9 |
| methoxycarbonyl | COC(=O)CCCCc1ccccc1 | [CH2]CC(=O)OC + [CH2]Cc1ccccc1 | 89.7 |
| aminomethyl | NCCCCCc1ccccc1 | [CH2]CCN + [CH2]Cc1ccccc1 | 89.4 |

| substituent | molecule | product | bond dissociation enthalpy (kcal/mol) |
| --- | --- | --- | --- |
| dimethylamino | CC(NC(=O)c1ccccc1)N(C)C | CC([NH])N(C)C + O=[C]c1ccccc1 | 97.2 |
| chloro | CC(Cl)NC(=O)c1ccccc1 | CC([NH])Cl + O=[C]c1ccccc1 | 95.7 |
| cyclopropyl | CC(NC(=O)c1ccccc1)C1CC1 | CC([NH])C1CC1 + O=[C]c1ccccc1 | 96.9 |
| bromo | CC(Br)NC(=O)c1ccccc1 | CC([NH])Br + O=[C]c1ccccc1 | 95.4 |
| methoxycarbonyl | COC(=O)C(C)NC(=O)c1ccccc1 | COC(=O)C(C)[NH] + O=[C]c1ccccc1 | 97.8 |
| hydroxymethyl | CC(CO)NC(=O)c1ccccc1 | CC([NH])CO + O=[C]c1ccccc1 | 96.3 |
| fluoro | CC(F)NC(=O)c1ccccc1 | CC([NH])F + O=[C]c1ccccc1 | 95.3 |
| methoxy | COC(C)NC(=O)c1ccccc1 | COC(C)[NH] + O=[C]c1ccccc1 | 97.2 |
| acetamido | CC(=O)NC(C)NC(=O)c1ccccc1 | CC(=O)NC(C)[NH] + O=[C]c1ccccc1 | 97.0 |
| aminomethyl | CC(CN)NC(=O)c1ccccc1 | CC([NH])CN + O=[C]c1ccccc1 | 97.6 |
| acetoxy | CC(=O)OC(C)NC(=O)c1ccccc1 | CC(=O)OC(C)[NH] + O=[C]c1ccccc1 | 96.6 |
| amino | CC(N)NC(=O)c1ccccc1 | CC([NH])N + O=[C]c1ccccc1 | 97.4 |

## Oxime formation with NO

| substituent | molecule | product | reaction enthalpy (kcal/mol) |
| --- | --- | --- | --- |
| methoxycarbonyl | COC(=O)CC(=O)C[Si](C)(C)C | COC(=O)CC(C[Si](C)(C)C)=NO + O | -10.6 |
| cyanomethyl | C[Si](C)(C)CC(=O)CCC#N | C[Si](C)(C)CC(CCC#N)=NO + O | -9.9 |
| hydroxymethyl | C[Si](C)(C)CC(=O)CCO | C[Si](C)(C)CC(CCO)=NO + O | -9.7 |
| ethyl | CCCC(=O)C[Si](C)(C)C | CCCC(C[Si](C)(C)C)=NO + O | -8.0 |
| H | CC(=O)C[Si](C)(C)C | CC(C[Si](C)(C)C)=NO + O | -10.4 |
| 2-thienyl | C[Si](C)(C)CC(=O)Cc1cccs1 | C[Si](C)(C)CC(Cc1cccs1)=NO + O | -11.0 |
| carbamoyl | C[Si](C)(C)CC(=O)CC(N)=O | C[Si](C)(C)CC(CC(N)=O)=NO + O | -9.2 |